One bond to hydrogen stretched or pressed, calculated positions (bohr) and forces (hartree/bohr, ±0.00018). Atoms in the order of the SMILES, hydrogens last

molecule                               bond    relaxed length (bohr)  length (bohr)  force on H, away from its neighbour (hartree/bohr)  energy above the relaxed shape (hartree)
C[C@H]1CCC=C1[N+](=O)[O-]              C4–H17  2.057                  2.675          -0.0858                                             0.0361
CC(C)C[C@H](O)[C@@H](O)c1ccc(Cl)cc1    C3–H20  2.065                  1.818          0.1215                                              0.0132
C=CCOC(=O)CC=C                         C7–H15  2.055                  1.809          0.1260                                              0.0137
Nc1ccc([C@@H]2[C@H]3C=CC=C[C@H]32)cc1  N1–H16  1.903                  1.751          0.0917                                              0.0064
N#CC[C@H](O)c1ccccc1                   C8–H17  2.042                  1.797          0.1294                                              0.0139
CP(C)[C@H]1CC[C@@H](CN)C1              C7–H22  2.069                  1.903          0.0696                                              0.0053
C[C@H](N)C(=O)NCC(N)=O                 N9–H20  1.896                  2.087          -0.0671                                             0.0071

# C[C@H]1CCC=C1[N+](=O)[O-]

18
positions, forces
C 0.534 -1.806 2.985 -0.0004 0.0002 -0.0002
C 0.668 0.583 1.370 -0.0007 -0.0003 -0.0005
C 2.771 0.473 -0.651 0.0022 0.0022 -0.0039
C 1.482 -0.427 -3.109 0.0260 0.0317 -0.0544
C -1.235 0.280 -2.710 0.0024 0.0018 -0.0064
C -1.617 0.854 -0.291 0.0012 0.0003 0.0012
N -4.068 1.546 0.716 -0.0008 -0.0003 0.0000
O -4.161 2.026 2.982 0.0003 -0.0001 0.0000
O -5.874 1.620 -0.726 0.0003 0.0000 -0.0001
H 0.391 -3.478 1.786 0.0000 -0.0001 0.0000
H -1.096 -1.758 4.237 0.0002 0.0000 -0.0002
H 2.231 -1.981 4.135 0.0002 -0.0001 0.0001
H 0.885 2.218 2.599 0.0001 0.0003 0.0002
H 3.528 2.364 -0.952 -0.0002 -0.0005 0.0006
H 4.324 -0.746 -0.076 0.0000 -0.0002 -0.0004
H 1.634 -2.470 -3.369 0.0028 0.0029 -0.0057
H 2.526 0.712 -5.293 -0.0340 -0.0374 0.0693
H -2.688 0.262 -4.140 0.0003 -0.0004 0.0003

# CC(C)C[C@H](O)[C@@H](O)c1ccc(Cl)cc1

32
positions, forces
C -5.210 -4.346 -0.345 -0.0007 0.0002 0.0000
C -3.247 -3.172 -2.092 0.0014 -0.0023 -0.0017
C -4.419 -1.051 -3.646 0.0319 -0.0862 -0.0689
C -0.999 -2.246 -0.532 -0.0007 0.0004 -0.0007
C 1.143 -1.172 -2.098 0.0005 -0.0001 0.0003
O 1.866 -3.023 -3.890 0.0005 0.0000 -0.0001
C 3.429 -0.450 -0.490 -0.0004 -0.0002 -0.0005
O 5.305 0.306 -2.275 -0.0006 -0.0001 -0.0002
C 2.840 1.619 1.370 0.0003 -0.0001 -0.0003
C 2.577 4.109 0.548 0.0001 0.0003 0.0000
C 1.961 6.022 2.237 0.0001 0.0003 -0.0004
C 1.605 5.428 4.769 -0.0002 -0.0003 0.0002
Cl 0.836 7.803 6.883 0.0001 -0.0001 -0.0001
C 1.864 2.965 5.633 -0.0001 0.0006 0.0002
C 2.488 1.074 3.920 -0.0001 -0.0003 0.0004
H -4.402 -5.881 0.767 0.0000 0.0001 0.0000
H -6.799 -5.102 -1.417 0.0002 0.0001 0.0001
H -5.950 -2.933 0.966 0.0000 -0.0002 0.0001
H -2.557 -4.624 -3.384 0.0001 -0.0004 0.0005
H -4.929 0.322 -2.569 -0.0340 0.0916 0.0723
H -3.107 -0.315 -5.050 0.0003 -0.0018 -0.0011
H -6.090 -1.724 -4.643 0.0008 -0.0015 -0.0013
H -1.648 -0.800 0.793 0.0002 0.0001 0.0003
H -0.262 -3.821 0.585 0.0002 -0.0003 0.0003
H 0.523 0.551 -3.070 0.0000 0.0002 -0.0002
H 3.422 -2.443 -4.631 -0.0005 0.0000 0.0002
H 4.058 -2.143 0.519 0.0000 0.0000 0.0001
H 6.842 0.656 -1.384 0.0006 0.0001 0.0003
H 2.879 4.551 -1.423 -0.0001 0.0000 0.0001
H 1.760 7.954 1.608 0.0000 -0.0004 0.0002
H 1.592 2.547 7.611 0.0000 0.0000 -0.0001
H 2.695 -0.850 4.583 0.0001 -0.0001 -0.0001

# C=CCOC(=O)CC=C

19
positions, forces
C -6.957 0.682 2.325 -0.0008 0.0003 0.0001
C -4.623 -0.240 2.149 0.0005 -0.0006 -0.0002
C -2.332 1.290 2.746 0.0000 0.0000 0.0004
O -0.737 1.606 0.554 0.0004 0.0002 -0.0003
C 0.744 -0.378 -0.002 0.0002 -0.0030 -0.0003
O 0.791 -2.306 1.208 -0.0002 0.0006 0.0001
C 2.267 0.124 -2.362 -0.0301 -0.1165 0.0051
C 4.554 -1.525 -2.542 -0.0006 -0.0019 -0.0001
C 6.864 -0.637 -2.990 0.0002 0.0002 0.0001
H -8.592 -0.475 1.929 0.0003 0.0002 0.0000
H -7.290 2.621 2.886 0.0000 -0.0002 -0.0001
H -4.303 -2.182 1.591 0.0000 0.0002 0.0001
H -2.848 3.199 3.296 0.0000 0.0001 0.0000
H -1.220 0.404 4.233 0.0000 0.0001 -0.0002
H 2.700 1.879 -2.432 0.0306 0.1221 -0.0048
H 0.987 -0.240 -3.944 -0.0004 -0.0019 0.0002
H 4.252 -3.530 -2.283 0.0003 -0.0003 0.0001
H 8.472 -1.888 -3.125 -0.0004 0.0003 0.0001
H 7.207 1.364 -3.228 0.0001 0.0000 -0.0002

# Nc1ccc([C@@H]2[C@H]3C=CC=C[C@H]32)cc1

27
positions, forces
N -8.064 1.724 -4.177 0.0595 -0.0478 -0.0445
C -5.821 1.295 -2.844 0.0019 -0.0015 -0.0014
C -5.043 2.942 -0.941 -0.0008 0.0002 -0.0003
C -2.758 2.570 0.292 0.0004 -0.0001 0.0006
C -1.171 0.557 -0.319 -0.0004 0.0001 -0.0003
C 1.253 0.241 1.040 0.0003 -0.0002 0.0000
C 3.579 -0.610 -0.373 0.0000 0.0000 0.0003
C 6.060 0.397 0.342 0.0001 -0.0005 0.0006
C 7.008 0.087 2.685 -0.0006 0.0002 -0.0010
C 5.788 -1.563 4.506 0.0001 -0.0001 -0.0001
C 3.668 -2.841 3.917 -0.0004 0.0000 -0.0001
C 2.280 -2.364 1.565 0.0003 0.0002 0.0003
C -1.963 -1.081 -2.231 -0.0004 0.0001 0.0001
C -4.245 -0.724 -3.475 0.0004 0.0005 0.0006
H -8.827 0.152 -4.927 0.0015 -0.0001 -0.0009
H -9.263 2.624 -3.272 -0.0624 0.0486 0.0465
H -6.230 4.528 -0.432 0.0001 0.0002 0.0001
H -2.195 3.874 1.765 -0.0001 -0.0001 -0.0001
H 1.605 1.612 2.516 0.0000 0.0001 0.0001
H 3.272 -1.010 -2.354 0.0000 0.0000 -0.0003
H 7.140 1.385 -1.085 0.0000 0.0001 0.0000
H 8.813 0.912 3.164 0.0003 0.0000 0.0002
H 6.727 -1.918 6.285 0.0001 0.0000 0.0001
H 2.950 -4.284 5.175 0.0001 0.0001 -0.0001
H 1.145 -3.898 0.833 -0.0001 -0.0002 -0.0001
H -0.793 -2.670 -2.774 0.0001 0.0000 0.0000
H -4.807 -2.017 -4.957 0.0000 0.0000 -0.0001

# N#CC[C@H](O)c1ccccc1

20
positions, forces
N 5.973 -0.895 -2.627 0.0000 0.0000 0.0000
C 5.014 -1.229 -0.694 -0.0001 0.0000 0.0001
C 3.786 -1.570 1.755 0.0004 0.0003 0.0001
C 1.865 0.526 2.281 0.0000 0.0002 -0.0004
O 1.073 0.075 4.800 -0.0003 0.0001 0.0004
C -0.295 0.491 0.422 0.0004 0.0005 -0.0001
C -0.342 2.193 -1.585 -0.0004 -0.0017 0.0019
C -2.293 2.121 -3.344 0.0009 -0.0819 0.0953
C -4.213 0.345 -3.101 0.0011 -0.0006 0.0020
C -4.180 -1.357 -1.097 -0.0001 0.0001 -0.0002
C -2.226 -1.288 0.657 0.0000 0.0005 -0.0006
H 2.831 -3.393 1.798 0.0000 -0.0001 -0.0001
H 5.215 -1.554 3.236 -0.0001 -0.0001 -0.0001
H 2.834 2.349 2.141 -0.0001 -0.0002 0.0002
H -0.287 1.216 5.173 0.0001 -0.0002 -0.0001
H 1.158 3.572 -1.775 -0.0001 -0.0001 -0.0002
H -2.310 3.288 -4.711 -0.0012 0.0841 -0.0984
H -5.732 0.291 -4.464 -0.0002 0.0000 -0.0002
H -5.672 -2.736 -0.903 -0.0002 -0.0003 0.0002
H -2.198 -2.602 2.221 0.0000 -0.0003 0.0004

# CP(C)[C@H]1CC[C@@H](CN)C1

28
positions, forces
C 4.925 3.050 -1.221 0.0002 -0.0001 -0.0001
P 1.995 2.439 -2.983 -0.0001 0.0000 0.0000
C 0.892 5.713 -3.335 0.0000 0.0001 0.0001
C -0.059 1.429 -0.366 -0.0001 0.0002 0.0003
C -2.847 1.088 -1.211 0.0002 0.0001 -0.0005
C -3.630 -1.564 -0.316 0.0007 -0.0013 -0.0011
C -1.750 -2.241 1.768 0.0159 -0.0320 -0.0547
C -1.640 -5.044 2.343 0.0006 -0.0005 -0.0020
N 0.141 -5.561 4.392 0.0005 0.0006 0.0001
C 0.716 -1.139 0.743 0.0006 -0.0014 -0.0018
H 6.281 3.991 -2.454 0.0000 0.0001 0.0001
H 4.588 4.237 0.433 0.0000 0.0000 -0.0001
H 5.758 1.269 -0.611 -0.0001 0.0001 0.0000
H -1.019 5.722 -4.101 0.0000 0.0001 0.0000
H 0.897 6.721 -1.534 0.0000 -0.0002 -0.0002
H 2.110 6.711 -4.662 -0.0001 0.0000 0.0000
H 0.037 2.857 1.128 0.0001 0.0001 -0.0001
H -3.054 1.270 -3.257 -0.0001 0.0001 0.0004
H -4.028 2.540 -0.354 -0.0001 0.0001 -0.0001
H -3.420 -2.919 -1.861 -0.0004 0.0004 0.0001
H -5.587 -1.646 0.319 -0.0002 0.0001 0.0000
H -2.206 -1.317 3.368 -0.0169 0.0337 0.0585
H -3.501 -5.688 2.954 -0.0004 -0.0002 0.0001
H -1.190 -6.053 0.585 -0.0002 -0.0003 0.0003
H 1.929 -5.201 3.815 -0.0004 0.0000 0.0000
H 0.090 -7.409 4.868 -0.0001 -0.0002 0.0001
H 2.189 -0.957 2.170 0.0000 0.0000 0.0002
H 1.427 -2.378 -0.761 0.0002 0.0005 0.0003

# C[C@H](N)C(=O)NCC(N)=O

21
positions, forces
C -2.546 2.918 2.376 0.0000 0.0000 -0.0002
C -2.772 1.987 -0.337 -0.0004 0.0002 0.0001
N -4.703 0.017 -0.489 0.0003 0.0000 0.0005
C -0.203 0.992 -1.164 0.0001 0.0000 0.0001
O 1.544 2.446 -1.633 0.0001 0.0001 0.0000
N 0.014 -1.534 -1.257 -0.0001 -0.0005 -0.0001
C 2.352 -2.778 -1.946 -0.0001 0.0010 -0.0002
C 4.214 -2.967 0.251 0.0022 0.0002 0.0027
N 5.112 -0.712 1.049 0.0384 0.0000 0.0500
O 4.818 -4.993 1.156 -0.0002 -0.0008 -0.0002
H -1.005 4.267 2.534 -0.0001 0.0000 0.0000
H -2.182 1.332 3.637 0.0001 -0.0001 0.0001
H -4.290 3.841 2.963 0.0000 0.0000 0.0000
H -3.156 3.603 -1.566 0.0001 0.0000 0.0000
H -6.185 0.457 0.632 0.0001 0.0000 0.0000
H -5.373 -0.154 -2.269 -0.0002 0.0001 -0.0004
H -1.515 -2.532 -0.713 0.0000 0.0001 -0.0001
H 1.938 -4.688 -2.566 0.0001 -0.0001 0.0002
H 3.215 -1.716 -3.486 -0.0001 -0.0002 0.0001
H 6.377 -0.684 2.709 -0.0408 -0.0014 -0.0532
H 4.459 0.901 0.270 0.0005 0.0015 0.0008